Enthalpies of isomers, calculated (gas phase, 298.15 K)

C10H10N2O2 (±0.2 kcal/mol):

{"isomer": "CO/C(Cc1ccc(C#N)cc1)=N/O", "relative_enthalpy_kcal_per_mol": 0.0}
{"isomer": "CO/C(Cc1ccc(C#N)cc1)=N\\O", "relative_enthalpy_kcal_per_mol": 4.0}

C7H12BN3O3S (±0.7 kcal/mol):

{"isomer": "NC[C@@H]1C[N@@]1CSc1cc(B(O)O)no1", "relative_enthalpy_kcal_per_mol": 62.5}
{"isomer": "C=CCCOB(OCCO)c1nnns1", "relative_enthalpy_kcal_per_mol": 63.0}
{"isomer": "Cc1nnc(C[C@@H]2CCSO2)n1B(O)O", "relative_enthalpy_kcal_per_mol": 0.0}

C7H8BrF (±0.19 kcal/mol):

{"isomer": "FC[C@H]1C=C[C@H](Br)C=C1", "relative_enthalpy_kcal_per_mol": 0.1}
{"isomer": "FC[C@H]1C=C[C@@H](Br)C=C1", "relative_enthalpy_kcal_per_mol": 0.0}